**Enthalpies of homolysis, calculated (gas phase, 298.15 K, machine-learned potential, ±0.02 eV)**

CC(C)(C)c1ccc(C=[N+]=[N-])cc1

bond	radicals formed	enthalpy of homolysis (eV)
C-C	[CH3] (methyl radical) + C[C](C)c1ccc(C=[N+]=[N-])cc1	3.232
C-C	C[C](C)C (tert-butyl radical) + [N-]=[N+]=Cc1cc[c]cc1	4.290
C-C	CC(C)(C)c1cc[c]cc1 + [CH]=[N+]=[N-]	4.527
C-H	[CH2]C(C)(C)c1ccc(C=[N+]=[N-])cc1 + [H] (hydrogen atom)	4.423
C-H	CC(C)(C)c1[c]cc(C=[N+]=[N-])cc1 + [H] (hydrogen atom)	4.827
C-H	CC(C)(C)c1c[c]c(C=[N+]=[N-])cc1 + [H] (hydrogen atom)	4.889
C-H	CC(C)(C)c1ccc([C]=[N+]=[N-])cc1 + [H] (hydrogen atom)	4.044

CC(C)(C)c1ccc(CC#N)cc1

bond	radicals formed	enthalpy of homolysis (eV)
C-C	[CH3] (methyl radical) + C[C](C)c1ccc(CC#N)cc1	3.292
C-C	C[C](C)C (tert-butyl radical) + N#CCc1cc[c]cc1	4.290
C-C	CC(C)(C)c1cc[c]cc1 + [CH2]C#N	4.157
C-C	[CH2]c1ccc(C(C)(C)C)cc1 + [C]#N	4.672
C-H	[CH2]C(C)(C)c1ccc(CC#N)cc1 + [H] (hydrogen atom)	4.424
C-H	CC(C)(C)c1[c]cc(CC#N)cc1 + [H] (hydrogen atom)	4.836
C-H	CC(C)(C)c1c[c]c(CC#N)cc1 + [H] (hydrogen atom)	4.871
C-H	CC(C)(C)c1ccc([CH]C#N)cc1 + [H] (hydrogen atom)	3.548